## Conformers, computed (isolated molecules, atoms numbered as in the SMILES, hydrogens last, ±0.004 eV)

### C=C/C(=C\CC)C1CC1

| conformer | shape | energy above the lowest (eV) |
| --- | --- | --- |
| 1 | C1-C2-C3-C4 -178°; C3-C4-C5-C6 -98°; C2-C3-C7-C8 -81° | 0.000 |
| 2 | C1-C2-C3-C4 -45°; C3-C4-C5-C6 -133°; C2-C3-C7-C8 83° | 0.106 |
| 3 | C1-C2-C3-C4 47°; C3-C4-C5-C6 -110°; C2-C3-C7-C8 -80° | 0.107 |

### O/N=C(/CF)C[C@H]1CO1

| conformer | shape | energy above the lowest (eV) |
| --- | --- | --- |
| 1 | H10-O1-N2-C3 -178°; N2-C3-C4-F5 -122°; N2-C3-C6-C7 -83°; C3-C6-C7-C8 -140° | 0.000 |
| 2 | H10-O1-N2-C3 -179°; N2-C3-C4-F5 116°; N2-C3-C6-C7 171°; C3-C6-C7-C8 -139° | 0.025 |
| 3 | H10-O1-N2-C3 179°; N2-C3-C4-F5 -126°; N2-C3-C6-C7 75°; C3-C6-C7-C8 92° | 0.030 |

### O/N=C(\CF)C[C@H]1CO1

| conformer | shape | energy above the lowest (eV) |
| --- | --- | --- |
| 1 | H10-O1-N2-C3 -178°; N2-C3-C4-F5 170°; N2-C3-C6-C7 99°; C3-C6-C7-C8 -45° | 0.000 |
| 2 | H10-O1-N2-C3 179°; N2-C3-C4-F5 -179°; N2-C3-C6-C7 -109°; C3-C6-C7-C8 90° | 0.010 |
| 3 | H10-O1-N2-C3 -180°; N2-C3-C4-F5 171°; N2-C3-C6-C7 115°; C3-C6-C7-C8 -140° | 0.016 |
| 4 | H10-O1-N2-C3 176°; N2-C3-C4-F5 -144°; N2-C3-C6-C7 -100°; C3-C6-C7-C8 -138° | 0.032 |

### Cc1cccc(O)c1Cl

| conformer | shape | energy above the lowest (eV) |
| --- | --- | --- |
| 1 | C5-C6-O7-H16 -180° | 0.000 |
| 2 | C5-C6-O7-H16 0° | 0.146 |

### O=[N+]([O-])C1=C[C@H]1CCl

| conformer | shape | energy above the lowest (eV) |
| --- | --- | --- |
| 1 | O1-N2-C4-C5 -177°; C5-C6-C7-Cl8 -82° | 0.000 |
| 2 | O1-N2-C4-C5 168°; C5-C6-C7-Cl8 149° | 0.050 |

### CC(=O)Oc1cccc2ccc(S)cc12

| conformer | shape | energy above the lowest (eV) |
| --- | --- | --- |
| 1 | C1-C2-O4-C5 180°; C2-O4-C5-C6 96°; C11-C12-S13-H24 -177° | 0.000 |
| 2 | C1-C2-O4-C5 177°; C2-O4-C5-C6 93°; C11-C12-S13-H24 -19° | 0.004 |
| 3 | C1-C2-O4-C5 -6°; C2-O4-C5-C6 97°; C11-C12-S13-H24 179° | 0.117 |
| 4 | C1-C2-O4-C5 4°; C2-O4-C5-C6 -96°; C11-C12-S13-H24 -7° | 0.136 |